Isomers, calculated (isolated molecules, 298.15 K, ±0.8 kcal/mol):

C10H7N7OS

isomer	relative enthalpy (kcal/mol)
Nc1ccc2nnc(C(=O)Nc3ncsn3)nc2c1	10.5
O=C(Nc1cnc2ccncc2c1)Nc1nnsn1	0.0

C9H6N4O2S2

isomer	relative enthalpy (kcal/mol)
N#Cc1cc(S(=O)(=O)Nc2ccsc2)cnn1	31.8
N#Cc1cncc(S(=O)(=O)Nc2nccs2)c1	1.4
CSc1nsc(C(=O)C(=O)c2cncnc2)n1	0.0